Calculated positions (Å), relaxed molecules. Atoms in the order of the SMILES, hydrogens last

## C[C@H]1C(=O)N[C@H]1c1ccc(N)cc1

Bonds of each atom but hydrogen, with their lengths:
C1: C2 1.511, H14 1.089, H15 1.089, H16 1.089
C2: C1 1.511, C3 1.536, C6 1.572, H17 1.090
C3: C2 1.536, O4 1.203, N5 1.369
O4: C3 1.203
N5: C3 1.369, C6 1.463, H18 1.006
C6: C2 1.572, N5 1.463, C7 1.499, H19 1.092
C7: C6 1.499, C8 1.392, C13 1.394
C8: C7 1.392, C9 1.388, H20 1.082
C9: C8 1.388, C10 1.396, H21 1.082
C10: C9 1.396, N11 1.396, C12 1.396
N11: C10 1.396, H22 1.006, H23 1.006
C12: C10 1.396, C13 1.387, H24 1.083
C13: C7 1.394, C12 1.387, H25 1.084

Double bond: C3=O4
Aromatic bonds: C7:C8, C7:C13, C8:C9, C9:C10, C10:C12, C12:C13

C1: at (0.063, 0.493, -2.477)
C2: at (0.328, 1.769, -1.712)
C3: at (-0.881, 2.688, -1.485)
O4: at (-1.649, 3.290, -2.188)
N5: at (-0.765, 2.570, -0.126)
C6: at (0.414, 1.704, -0.144)
C7: at (0.261, 0.365, 0.513)
C8: at (-0.985, -0.202, 0.767)
C9: at (-1.095, -1.464, 1.334)
C10: at (0.046, -2.200, 1.657)
N11: at (-0.061, -3.443, 2.284)
C12: at (1.298, -1.635, 1.407)
C13: at (1.397, -0.370, 0.848)
H14: at (-0.179, 0.728, -3.512)
H15: at (0.937, -0.157, -2.464)
H16: at (-0.773, -0.058, -2.049)
H17: at (1.163, 2.323, -2.141)
H18: at (-1.245, 3.036, 0.625)
H19: at (1.309, 2.202, 0.234)
H20: at (-1.882, 0.350, 0.519)
H21: at (-2.073, -1.883, 1.533)
H22: at (-0.926, -3.924, 2.104)
H23: at (0.730, -4.048, 2.141)
H24: at (2.194, -2.185, 1.666)
H25: at (2.378, 0.053, 0.667)

## CSCSCCCO

Bonds of each atom but hydrogen, with their lengths:
C1: S2 1.799, H9 1.087, H10 1.088, H11 1.087
S2: C1 1.799, C3 1.806
C3: S2 1.806, S4 1.803, H12 1.090, H13 1.090
S4: C3 1.803, C5 1.818
C5: S4 1.818, C6 1.523, H14 1.090, H15 1.088
C6: C5 1.523, C7 1.521, H16 1.092, H17 1.092
C7: C6 1.521, O8 1.416, H18 1.093, H19 1.088
O8: C7 1.416, H20 0.964

C1: at (-0.947, -0.298, -2.485)
S2: at (-0.460, 1.258, -1.724)
C3: at (1.294, 0.911, -1.471)
S4: at (1.684, -0.398, -0.294)
C5: at (1.163, 0.397, 1.256)
C6: at (0.293, -0.513, 2.113)
C7: at (-1.059, -0.818, 1.487)
O8: at (-1.823, 0.352, 1.255)
H9: at (-2.030, -0.287, -2.578)
H10: at (-0.645, -1.130, -1.852)
H11: at (-0.500, -0.395, -3.471)
H12: at (1.749, 1.849, -1.154)
H13: at (1.745, 0.616, -2.418)
H14: at (0.607, 1.296, 0.991)
H15: at (2.056, 0.699, 1.800)
H16: at (0.129, -0.018, 3.073)
H17: at (0.814, -1.452, 2.313)
H18: at (-0.919, -1.378, 0.559)
H19: at (-1.640, -1.440, 2.165)
H20: at (-1.508, 0.752, 0.437)

## CC#C[C@H]1N[C@@H]1[S@](C)=O

Bonds of each atom but hydrogen, with their lengths:
C1: C2 1.459, H10 1.088, H11 1.088, H12 1.087
C2: C1 1.459, C3 1.207
C3: C2 1.207, C4 1.440
C4: C3 1.440, N5 1.483, C6 1.481, H13 1.083
N5: C4 1.483, C6 1.451, H14 1.023
C6: C4 1.481, N5 1.451, S7 1.799, H15 1.082
S7: C6 1.799, C8 1.795, O9 1.488
C8: S7 1.795, H16 1.088, H17 1.088, H18 1.089
O9: S7 1.488

Double bond: S7=O9
Triple bond: C2#C3

C1: at (2.753, 3.069, -0.813)
C2: at (2.013, 1.826, -0.622)
C3: at (1.408, 0.796, -0.452)
C4: at (0.679, -0.433, -0.270)
N5: at (0.239, -0.772, 1.105)
C6: at (-0.752, -0.410, 0.109)
S7: at (-1.750, -1.755, -0.549)
C8: at (-2.947, -1.746, 0.789)
O9: at (-0.907, -2.965, -0.351)
H10: at (3.681, 3.053, -0.245)
H11: at (2.998, 3.212, -1.863)
H12: at (2.164, 3.921, -0.482)
H13: at (0.987, -1.274, -0.878)
H14: at (0.249, -1.793, 1.164)
H15: at (-1.272, 0.529, 0.242)
H16: at (-3.621, -2.582, 0.617)
H17: at (-2.419, -1.869, 1.732)
H18: at (-3.499, -0.808, 0.766)

## OCCc1ccc(-c2ccc(F)cc2)[nH]1

Bonds of each atom but hydrogen, with their lengths:
O1: C2 1.430, H16 0.957
C2: O1 1.430, C3 1.517, H17 1.093, H18 1.091
C3: C2 1.517, C4 1.490, H19 1.089, H20 1.093
C4: C3 1.490, C5 1.376, N15 1.369
C5: C4 1.376, C6 1.420, H21 1.077
C6: C5 1.420, C7 1.379, H22 1.076
C7: C6 1.379, C8 1.459, N15 1.374
C8: C7 1.459, C9 1.399, C14 1.399
C9: C8 1.399, C10 1.388, H23 1.080
C10: C9 1.388, C11 1.384, H24 1.080
C11: C10 1.384, F12 1.345, C13 1.382
F12: C11 1.345
C13: C11 1.382, C14 1.390, H25 1.078
C14: C8 1.399, C13 1.390, H26 1.082
N15: C4 1.369, C7 1.374, H27 1.005

Aromatic bonds: C4:C5, C4:N15, C5:C6, C6:C7, C7:N15, C8:C9, C8:C14, C9:C10, C10:C11, C11:C13, C13:C14

O1: at (0.227, -2.295, 2.501)
C2: at (0.016, -3.394, 1.611)
C3: at (-1.168, -3.049, 0.727)
C4: at (-0.905, -1.916, -0.204)
C5: at (-1.042, -1.818, -1.570)
C6: at (-0.650, -0.506, -1.947)
C7: at (-0.284, 0.165, -0.799)
C8: at (0.198, 1.528, -0.603)
C9: at (0.825, 2.213, -1.649)
C10: at (1.282, 3.513, -1.485)
C11: at (1.120, 4.122, -0.253)
F12: at (1.571, 5.378, -0.083)
C13: at (0.511, 3.481, 0.809)
C14: at (0.047, 2.184, 0.623)
N15: at (-0.461, -0.703, 0.251)
H16: at (0.998, -2.481, 3.037)
H17: at (0.904, -3.559, 0.996)
H18: at (-0.194, -4.301, 2.180)
H19: at (-1.433, -3.925, 0.137)
H20: at (-2.019, -2.827, 1.376)
H21: at (-1.399, -2.599, -2.220)
H22: at (-0.669, -0.088, -2.938)
H23: at (0.968, 1.715, -2.597)
H24: at (1.769, 4.047, -2.287)
H25: at (0.396, 3.993, 1.751)
H26: at (-0.462, 1.690, 1.440)
H27: at (-0.146, -0.566, 1.195)